Heats of reaction, calculated (gas phase, 298.15 K, from a machine-learned potential, ±3 kJ/mol)

reaction: ΔH (kJ/mol)
- CCN1CCOC(C=O)C1 + hydrogen peroxide (OO) → CCN1CCOC(C(=O)O)C1 + water (O): -369
- CCN1CCOC(C=O)C1 + methanol (CO) → CCN1CCOC(C(O)OC)C1: -50
- COC(=O)c1coc(C2CC2)n1 + chlorine (ClCl) → COC(=O)c1nc(C2CC2)oc1Cl + hydrogen chloride (Cl): -102
- COC(=O)c1coc(C2CC2)n1 + chlorine (ClCl) → O=C(OCCl)c1coc(C2CC2)n1 + hydrogen chloride (Cl): -116
- NS(=O)(=O)C1CCC(CCC2CCCC2)C(S(N)(=O)=O)C1 + chlorine (ClCl) → NS(=O)(=O)C1CCC(CCC2CCCC2)C(S(N)(=O)=O)C1Cl + hydrogen chloride (Cl): -105
- NS(=O)(=O)C1CCC(CCC2CCCC2)C(S(N)(=O)=O)C1 + chlorine (ClCl) → NS(=O)(=O)C1CCC(CCC2CCCC2)C(Cl)(S(N)(=O)=O)C1 + hydrogen chloride (Cl): -110